**Calculated conformers (gas phase, atoms numbered as in the SMILES, hydrogens last, ±0.1 kcal/mol)**

C[C@@H]1CCC[C@H]2CNC[C@H]2C1:

conformer  shape                    ΔE (kcal/mol)
1          differs in other angles  0.00
2          differs in other angles  0.82
3          differs in other angles  1.35
4          differs in other angles  1.53
5          differs in other angles  2.87

C=C(CO/C=C/c1ccco1)c1ccc(F)cc1:

conformer  shape                                                                                         ΔE (kcal/mol)
1          C1-C2-C3-O4 -127°; C2-C3-O4-C5 -177°; C3-O4-C5-C6 -1°; C5-C6-C7-C8 180°; C1-C2-C12-C13 -151°  0.00
2          C1-C2-C3-O4 -103°; C2-C3-O4-C5 -179°; C3-O4-C5-C6 0°; C5-C6-C7-C8 179°; C1-C2-C12-C13 -29°    0.04
3          C1-C2-C3-O4 -141°; C2-C3-O4-C5 69°; C3-O4-C5-C6 3°; C5-C6-C7-C8 179°; C1-C2-C12-C13 34°       0.10
4          C1-C2-C3-O4 11°; C2-C3-O4-C5 79°; C3-O4-C5-C6 -5°; C5-C6-C7-C8 178°; C1-C2-C12-C13 144°       0.51
5          C1-C2-C3-O4 7°; C2-C3-O4-C5 82°; C3-O4-C5-C6 -7°; C5-C6-C7-C8 179°; C1-C2-C12-C13 41°         0.56

C=C(CO/C=C\c1ccco1)c1ccc(F)cc1:

conformer  shape                                                                                        ΔE (kcal/mol)
1          C1-C2-C3-O4 126°; C2-C3-O4-C5 -71°; C3-O4-C5-C6 144°; C5-C6-C7-C8 0°; C1-C2-C12-C13 137°     0.00
2          C1-C2-C3-O4 -131°; C2-C3-O4-C5 -178°; C3-O4-C5-C6 161°; C5-C6-C7-C8 1°; C1-C2-C12-C13 31°    0.43
3          C1-C2-C3-O4 104°; C2-C3-O4-C5 172°; C3-O4-C5-C6 -167°; C5-C6-C7-C8 -4°; C1-C2-C12-C13 -151°  0.64
4          C1-C2-C3-O4 104°; C2-C3-O4-C5 173°; C3-O4-C5-C6 -172°; C5-C6-C7-C8 -2°; C1-C2-C12-C13 30°    0.67

CP(C)C[C@@H](O)[C@@H](O)CCl:

conformer  shape                                                                                                                          ΔE (kcal/mol)
1          C1-P2-C4-C5 83°; P2-C4-C5-O6 59°; C4-C5-O6-H20 -44°; C4-C5-C7-O8 -66°; C5-C7-O8-H22 -45°; hydrogen bond O8-H···O6 2.14 Å       0.00
2          C1-P2-C4-C5 -172°; P2-C4-C5-O6 -175°; C4-C5-O6-H20 174°; C4-C5-C7-O8 -176°; C5-C7-O8-H22 171°; hydrogen bond O6-H···O8 2.19 Å  0.13
3          C1-P2-C4-C5 175°; P2-C4-C5-O6 67°; C4-C5-O6-H20 175°; C4-C5-C7-O8 -179°; C5-C7-O8-H22 169°                                     0.14
4          C1-P2-C4-C5 89°; P2-C4-C5-O6 -64°; C4-C5-O6-H20 101°; C4-C5-C7-O8 -79°; C5-C7-O8-H22 63°; hydrogen bond O6-H···O8 2.09 Å       0.89
5          C1-P2-C4-C5 83°; P2-C4-C5-O6 63°; C4-C5-O6-H20 -50°; C4-C5-C7-O8 180°; C5-C7-O8-H22 42°; hydrogen bond O8-H···O6 2.14 Å        1.47

CP(C)C[C@@H](O)[C@H](O)CCl:

conformer  shape                                                                                                                      ΔE (kcal/mol)
1          C1-P2-C4-C5 90°; P2-C4-C5-O6 -65°; C4-C5-O6-H20 97°; C4-C5-C7-O8 -83°; C5-C7-O8-H22 70°; hydrogen bond O6-H···O8 2.06 Å    0.00
2          C1-P2-C4-C5 84°; P2-C4-C5-O6 62°; C4-C5-O6-H20 -54°; C4-C5-C7-O8 -179°; C5-C7-O8-H22 44°; hydrogen bond O8-H···O6 2.19 Å   0.26
3          C1-P2-C4-C5 164°; P2-C4-C5-O6 -52°; C4-C5-O6-H20 27°; C4-C5-C7-O8 -77°; C5-C7-O8-H22 -48°; hydrogen bond O8-H···O6 2.20 Å  0.80
4          C1-P2-C4-C5 84°; P2-C4-C5-O6 58°; C4-C5-O6-H20 -42°; C4-C5-C7-O8 -62°; C5-C7-O8-H22 -50°                                   0.97
5          C1-P2-C4-C5 79°; P2-C4-C5-O6 58°; C4-C5-O6-H20 -44°; C4-C5-C7-O8 -177°; C5-C7-O8-H22 43°; hydrogen bond O8-H···O6 2.11 Å   1.16

CC(=O)Oc1cc(CN)ccc1N(C)C:

conformer  shape                                                                                          ΔE (kcal/mol)
1          C1-C2-O4-C5 172°; C2-O4-C5-C6 101°; C6-C7-C8-N9 -41°; C7-C8-N9-H22 178°; C11-C12-N13-C14 113°  0.00
2          C1-C2-O4-C5 172°; C2-O4-C5-C6 102°; C6-C7-C8-N9 -83°; C7-C8-N9-H22 59°; C11-C12-N13-C14 112°   0.08
3          C1-C2-O4-C5 172°; C2-O4-C5-C6 104°; C6-C7-C8-N9 91°; C7-C8-N9-H22 58°; C11-C12-N13-C14 -16°    0.25
4          C1-C2-O4-C5 170°; C2-O4-C5-C6 104°; C6-C7-C8-N9 140°; C7-C8-N9-H22 177°; C11-C12-N13-C14 -18°  0.34
5          C1-C2-O4-C5 169°; C2-O4-C5-C6 117°; C6-C7-C8-N9 89°; C7-C8-N9-H22 58°; C11-C12-N13-C14 67°     1.28